Bond dissociation enthalpies of CC(CO)CCC(N)=O, computed (gas phase, 298.15 K, ±0.02 eV)

bond: radicals formed | bond dissociation enthalpy (eV)
C-C: [CH3] + NC(=O)CC[CH]CO | 3.843
C-C: C[CH]CCC(N)=O + [CH2]O | 3.825
C-O: [CH2]C(C)CCC(N)=O + [OH] | 4.205
C-C: C[CH]CO + [CH2]CC(N)=O | 3.950
C-C: [CH2]C(C)CO + [CH2]C(N)=O | 3.854
C-C: [CH2]CC(C)CO + N[C]=O | 3.922
C-N: CC(CO)CC[C]=O + [NH2] | 4.375
C-H: [CH2]C(CO)CCC(N)=O + [H] | 4.370
C-H: C[C](CO)CCC(N)=O + [H] | 4.189
C-H: CC([CH]O)CCC(N)=O + [H] | 4.114
O-H: CC(C[O])CCC(N)=O + [H] | 4.668
C-H: CC([CH]CC(N)=O)CO + [H] | 4.247
C-H: CC(CO)C[CH]C(N)=O + [H] | 4.007
N-H: CC(CO)CCC([NH])=O + [H] | 4.898